## Electron affinities of radicals, calculated (gas phase, 298.15 K, from a machine-learned potential, ±0.5 kcal/mol)

| radical | anion | electron affinity (kcal/mol) |
| --- | --- | --- |
| C1C[N]CCC2CC2C1 | C1C[N-]CCC2CC2C1 | 17.2 |
| [CH2]C(=O)C(C)(C)CCl | [CH2-]C(=O)C(C)(C)CCl | 50.9 |
| NCC(C[O])C(F)(F)F | NCC(C[O-])C(F)(F)F | 58.4 |